Proton affinities of COc1ccc(CC(=O)C=C(O)P(C)C)cc1 (computed, isolated molecules, 298.15 K, ±0.6 kcal/mol)

ion formed,atom,proton affinity (kcal/mol)
COc1ccc(CC(=O)C=C(O)[PH+](C)C)cc1,P,224.1
COc1ccc(CC(=[OH+])C=C(O)P(C)C)cc1,O,214.6
C[OH+]c1ccc(CC(=O)C=C(O)P(C)C)cc1,O,189.4